Enthalpies of isomers (computed, isolated molecules, 298.15 K)

**C8H11NO (±0.2 kcal/mol)**

| isomer | relative enthalpy (kcal/mol) |
| --- | --- |
| C=C[C@@H](C)O/C=C\CC#N | 0.0 |
| C=C[C@@H](C)O/C=C/CC#N | 0.4 |

**C7H8F3N3S (±0.6 kcal/mol)**

| isomer | relative enthalpy (kcal/mol) |
| --- | --- |
| CN(C)c1nc(S)cc(C(F)(F)F)n1 | 0.0 |
| CSc1c(CN)ncnc1C(F)(F)F | 11.5 |

**C10H13NO3S (±0.2 kcal/mol)**

| isomer | relative enthalpy (kcal/mol) |
| --- | --- |
| COc1ccc(/C=N/CS(C)(=O)=O)cc1 | 0.0 |
| COc1ccc(/C=N\CS(C)(=O)=O)cc1 | 4.5 |

**C13H9N3O2 (±0.3 kcal/mol)**

| isomer | relative enthalpy (kcal/mol) |
| --- | --- |
| N#Cc1cc(/C=N/O)cc2cccc(/C=N/O)c12 | 0.0 |
| N#Cc1cc(/C=N/O)cc2cccc(/C=N\O)c12 | 1.7 |
| N#Cc1cc(/C=N\O)cc2cccc(/C=N/O)c12 | 2.5 |
| N#Cc1cc(/C=N\O)cc2cccc(/C=N\O)c12 | 4.2 |